**Heats of reaction, computed (gas phase, 298.15 K, machine-learned potential, ±3 kJ/mol)**

| reaction | type | heat of reaction (kJ/mol) |
| --- | --- | --- |
| C=Cc1ccncc1C(F)(F)F + O → OCCc1ccncc1C(F)(F)F | addition of water to the C=C bond | -33.7 |
| C=Cc1ccncc1C(F)(F)F + [H][H] → CCc1ccncc1C(F)(F)F | hydrogenation of the C=C bond | -124.4 |
| C=Cc1ccncc1C(F)(F)F + ClCl → C=Cc1ccnc(Cl)c1C(F)(F)F + Cl | chlorination of the aromatic ring | -100.6 |
| C=Cc1ccncc1C(F)(F)F + Br → FC(F)(F)c1cnccc1CCBr | addition of hydrogen bromide to the C=C bond | -64.6 |
| C=Cc1ccncc1C(F)(F)F + O → CC(O)c1ccncc1C(F)(F)F | addition of water to the C=C bond | -40.1 |
| C=Cc1ccncc1C(F)(F)F + BrBr → FC(F)(F)c1cnccc1C(Br)CBr | addition of bromine to the C=C bond | -104.2 |
| C=Cc1ccncc1C(F)(F)F + Br → CC(Br)c1ccncc1C(F)(F)F | addition of hydrogen bromide to the C=C bond | -66.4 |
| C=Cc1ccncc1C(F)(F)F + C=CC=C → FC(F)(F)c1cnccc1C1CC=CCC1 | Diels-Alder reaction with 1,3-butadiene | -161.6 |